Geometry and vibrations (computed, isolated molecules, Å, at the energy minimum)

**C[C@]1([N+](=O)[O-])CCC[C@@]2(N)C[C@@H]21, C8H14N2O2**

26
C[C@]1([N+](=O)[O-])CCC[C@@]2(N)C[C@@H]21
C 0.838 1.725 -1.204
C 0.223 0.345 -1.049
N 0.308 -0.269 -2.457
O -0.493 0.126 -3.291
O 1.200 -1.071 -2.677
C -1.273 0.380 -0.606
C -1.745 -0.837 0.239
C -0.871 -1.188 1.501
C 0.399 -0.383 1.337
N 0.311 0.996 1.793
C 1.847 -0.714 1.033
C 0.852 -0.609 -0.083
H 0.234 2.326 -1.882
H 0.882 2.196 -0.228
H 1.848 1.641 -1.604
H -1.406 1.303 -0.043
H -1.905 0.469 -1.488
H -1.774 -1.710 -0.416
H -2.778 -0.652 0.533
H -0.670 -2.259 1.512
H -1.389 -0.939 2.429
H 0.678 1.048 2.734
H -0.653 1.297 1.848
H 2.248 -1.704 1.193
H 2.524 0.099 1.249
H 0.567 -1.614 -0.374

Vibrational wavenumbers, cm⁻¹: 37, 119, 161, 172, 241, 255, 260, 263, 294, 350, 373, 402, 416, 466, 513, 536, 584, 644, 732, 746, 761, 823, 835, 852, 866, 884, 914, 946, 961, 1008, 1021, 1031, 1080, 1087, 1099, 1143, 1190, 1197, 1216, 1232, 1253, 1291, 1318, 1344, 1359, 1361, 1380, 1395, 1410, 1456, 1485, 1491, 1501, 1505, 1508, 1520, 1597, 1670, 3040, 3049, 3049, 3069, 3086, 3103, 3123, 3129, 3131, 3141, 3165, 3235, 3501, 3580
Zero-point energy: 140.0 kcal/mol
Entropy at 298.15 K (vibrations below 60 cm^-1 counted as 60): 427.7 J/(mol K)
Rotational constants (GHz): 1.542, 0.786, 0.729

**C=C(C)C(=C=O)Cc1ccc(Cl)cc1, C12H11ClO**

25
C=C(C)C(=C=O)Cc1ccc(Cl)cc1
C 0.669 1.526 -3.010
C -0.388 1.457 -2.189
C -1.674 2.168 -2.497
C -0.334 0.683 -0.947
C -1.404 0.639 -0.165
O -2.346 0.606 0.514
C 0.909 -0.070 -0.524
C 0.744 -0.777 0.793
C 0.299 -2.097 0.842
C 0.095 -2.740 2.057
C 0.339 -2.048 3.236
Cl 0.090 -2.840 4.755
C 0.781 -0.733 3.216
C 0.980 -0.106 1.992
H 1.599 1.019 -2.800
H 0.613 2.104 -3.921
H -1.599 2.708 -3.437
H -2.502 1.461 -2.571
H -1.924 2.881 -1.709
H 1.739 0.639 -0.462
H 1.163 -0.792 -1.303
H 0.109 -2.630 -0.080
H -0.247 -3.764 2.095
H 0.966 -0.213 4.144
H 1.323 0.920 1.970

Vibrational wavenumbers, cm⁻¹: 25, 32, 42, 79, 123, 156, 181, 198, 216, 261, 314, 372, 402, 411, 414, 455, 494, 524, 531, 643, 643, 679, 710, 717, 764, 825, 842, 861, 870, 940, 958, 965, 982, 1020, 1037, 1068, 1118, 1120, 1123, 1192, 1196, 1231, 1311, 1314, 1339, 1349, 1386, 1420, 1438, 1451, 1492, 1500, 1507, 1532, 1622, 1649, 1672, 2164, 3026, 3032, 3068, 3093, 3138, 3159, 3179, 3180, 3213, 3214, 3247
Zero-point energy: 122.1 kcal/mol
Entropy at 298.15 K (vibrations below 60 cm^-1 counted as 60): 489.1 J/(mol K)
Rotational constants (GHz): 1.721, 0.265, 0.251

**NC(=O)[C@]12CCN[C@H]1CC[C@@H](SCC#CC(F)(F)F)C2, C13H17F3N2OS**

37
NC(=O)[C@]12CCN[C@H]1CC[C@@H](SCC#CC(F)(F)F)C2
N 0.877 0.185 2.660
C 0.258 -0.529 1.691
O -0.860 -1.000 1.828
C 1.086 -0.717 0.413
C 2.358 -1.556 0.728
C 3.542 -0.615 0.478
N 2.943 0.714 0.634
C 1.650 0.657 -0.050
C 1.701 0.728 -1.574
C 0.286 0.656 -2.173
C -0.621 -0.231 -1.312
S -1.994 -0.844 -2.317
C -3.143 -1.244 -0.969
C -3.610 -0.052 -0.278
C -3.953 0.951 0.291
C -4.351 2.166 0.990
F -4.784 1.906 2.226
F -5.334 2.805 0.350
F -3.328 3.021 1.099
C 0.199 -1.337 -0.665
H 1.760 0.634 2.462
H 0.360 0.400 3.493
H 2.348 -1.892 1.762
H 2.404 -2.438 0.093
H 3.955 -0.777 -0.523
H 4.346 -0.751 1.199
H 3.533 1.448 0.264
H 1.024 1.477 0.314
H 2.308 -0.095 -1.954
H 2.193 1.652 -1.882
H 0.342 0.256 -3.188
H -0.153 1.651 -2.248
H -1.077 0.373 -0.525
H -2.659 -1.909 -0.253
H -3.979 -1.772 -1.424
H 0.809 -1.826 -1.428
H -0.437 -2.093 -0.210

Vibrational wavenumbers, cm⁻¹: 8, 12, 22, 51, 69, 72, 88, 106, 147, 161, 184, 216, 230, 240, 298, 304, 308, 367, 379, 390, 394, 412, 437, 456, 459, 462, 523, 541, 568, 615, 617, 628, 674, 684, 727, 738, 774, 775, 788, 824, 842, 874, 894, 902, 944, 959, 979, 988, 1021, 1036, 1051, 1070, 1113, 1126, 1131, 1148, 1158, 1179, 1184, 1188, 1191, 1210, 1229, 1245, 1263, 1268, 1270, 1295, 1304, 1321, 1323, 1334, 1343, 1374, 1376, 1384, 1387, 1408, 1444, 1451, 1480, 1491, 1502, 1511, 1537, 1622, 1743, 2332, 3004, 3030, 3035, 3043, 3045, 3055, 3064, 3073, 3079, 3096, 3099, 3120, 3122, 3123, 3516, 3530, 3703
Zero-point energy: 185.7 kcal/mol
Entropy at 298.15 K (vibrations below 60 cm^-1 counted as 60): 600.7 J/(mol K)
Rotational constants (GHz): 0.469, 0.183, 0.159

**CP(C)C[C@H](CO)P(C)C, C7H18OP2**

28
CP(C)C[C@H](CO)P(C)C
C -1.692 0.358 -3.108
P -0.951 -0.589 -1.722
C -2.457 -0.846 -0.710
C -0.125 0.817 -0.841
C 0.985 0.425 0.146
C 2.110 -0.368 -0.527
O 1.862 -1.758 -0.629
P 0.309 -0.499 1.612
C -0.356 0.942 2.546
C 1.862 -0.755 2.554
H -0.912 0.679 -3.797
H -2.234 1.235 -2.749
H -2.383 -0.283 -3.654
H -2.186 -1.312 0.235
H -2.971 0.097 -0.516
H -3.132 -1.513 -1.245
H -0.885 1.435 -0.354
H 0.322 1.433 -1.628
H 1.433 1.352 0.525
H 2.313 0.064 -1.515
H 3.021 -0.275 0.061
H 1.075 -1.872 -1.176
H -0.668 0.611 3.536
H 0.383 1.739 2.655
H -1.236 1.342 2.042
H 2.443 -1.545 2.083
H 1.610 -1.071 3.565
H 2.462 0.156 2.611

Vibrational wavenumbers, cm⁻¹: 40, 53, 86, 122, 144, 163, 197, 198, 208, 220, 230, 236, 249, 251, 278, 285, 343, 434, 543, 578, 630, 691, 705, 730, 730, 765, 796, 827, 838, 876, 882, 904, 928, 930, 964, 972, 1010, 1044, 1115, 1154, 1188, 1257, 1285, 1312, 1316, 1324, 1327, 1338, 1389, 1443, 1454, 1466, 1467, 1469, 1472, 1477, 1477, 1485, 1486, 1516, 2986, 2992, 3009, 3020, 3022, 3023, 3025, 3056, 3097, 3107, 3108, 3110, 3113, 3120, 3130, 3136, 3138, 3708
Zero-point energy: 151.8 kcal/mol
Entropy at 298.15 K (vibrations below 60 cm^-1 counted as 60): 497.7 J/(mol K)
Rotational constants (GHz): 1.404, 0.641, 0.533

**OC/C=C(/O)CCc1ccccc1, C11H14O2**

27
OC/C=C(/O)CCc1ccccc1
O 1.091 0.853 2.117
C 1.328 -0.539 1.939
C 2.006 -0.831 0.641
C 1.468 -1.475 -0.401
O 2.133 -1.629 -1.591
C 0.107 -2.080 -0.499
C -0.827 -1.247 -1.395
C -1.063 0.125 -0.829
C -1.976 0.316 0.209
C -2.152 1.569 0.785
C -1.412 2.655 0.327
C -0.500 2.478 -0.708
C -0.327 1.220 -1.278
H 0.539 1.149 1.387
H 0.396 -1.100 2.030
H 1.967 -0.825 2.773
H 3.005 -0.419 0.529
H 2.994 -1.209 -1.517
H 0.209 -3.081 -0.922
H -0.334 -2.181 0.490
H -0.391 -1.171 -2.390
H -1.777 -1.776 -1.491
H -2.554 -0.527 0.570
H -2.860 1.697 1.591
H -1.543 3.629 0.776
H 0.081 3.316 -1.066
H 0.391 1.083 -2.077

Vibrational wavenumbers, cm⁻¹: 31, 47, 70, 95, 128, 154, 186, 290, 326, 354, 358, 410, 414, 437, 487, 498, 538, 556, 629, 637, 714, 762, 778, 784, 845, 863, 916, 940, 959, 984, 990, 1006, 1020, 1036, 1047, 1051, 1096, 1127, 1148, 1174, 1199, 1205, 1224, 1233, 1239, 1289, 1328, 1343, 1358, 1369, 1374, 1418, 1451, 1485, 1487, 1500, 1518, 1533, 1631, 1653, 1734, 3042, 3052, 3062, 3094, 3105, 3129, 3133, 3166, 3175, 3189, 3198, 3210, 3793, 3822
Zero-point energy: 143.9 kcal/mol
Entropy at 298.15 K (vibrations below 60 cm^-1 counted as 60): 464.0 J/(mol K)
Rotational constants (GHz): 1.120, 0.661, 0.545